Proton affinities, calculated (gas phase, 298.15 K, machine-learned potential, ±0.03 eV):

**CC(=O)Nc1cc2ccccc2o1**

ion formed	atom	proton affinity (eV)
CC(=[OH+])Nc1cc2ccccc2o1	O	9.168

**CC(=O)Nc1ccc2cc(Br)oc2c1**

ion formed	atom	proton affinity (eV)
CC(=[OH+])Nc1ccc2cc(Br)oc2c1	O	9.198

**CC(=O)Nc1ccc2cc(C#N)oc2c1**

ion formed	atom	proton affinity (eV)
CC(=[OH+])Nc1ccc2cc(C#N)oc2c1	O	8.978
CC(=O)Nc1ccc2cc(C#[NH+])oc2c1	N	8.535

**CC(=O)Nc1ccc2cc(C(C)(C)C)oc2c1**

ion formed	atom	proton affinity (eV)
CC(=[OH+])Nc1ccc2cc(C(C)(C)C)oc2c1	O	9.499

**CC(=O)Nc1ccc2cc(C(C)=O)oc2c1**

ion formed	atom	proton affinity (eV)
CC(=O)Nc1ccc2cc(C(C)=[OH+])oc2c1	O	9.435
CC(=O)c1cc2ccc(NC(C)=[OH+])cc2o1	O	9.107

**CC(=O)Nc1ccc2cc(C)oc2c1**

ion formed	atom	proton affinity (eV)
CC(=[OH+])Nc1ccc2cc(C)oc2c1	O	9.475